## Calculated vibrations (gas phase, harmonic)

### CC(=O)CC[C@@H](Cl)[C@@H]1CO1, C7H11ClO2

Frequencies (harmonic, cm-1): 47, 60, 85, 126, 148, 179, 213, 244, 302, 310, 393, 440, 473, 487, 614, 747, 779, 830, 856, 865, 937, 950, 984, 996, 1057, 1099, 1123, 1148, 1164, 1180, 1202, 1234, 1241, 1265, 1284, 1341, 1382, 1385, 1411, 1461, 1465, 1476, 1486, 1489, 1534, 1774, 3036, 3043, 3060, 3092, 3115, 3116, 3120, 3127, 3141, 3163, 3220
Zero-point energy: 4.680 eV
Entropy at 298.15 K (vibrations below 60 cm^-1 counted as 60): 437.8 J/(mol K)
Rotational constants (GHz): 1.648, 0.774, 0.615

### CC(=O)CC[C@@H](Cl)[C@H]1CO1, C7H11ClO2

Frequencies (harmonic, cm-1): 31, 38, 73, 98, 112, 169, 202, 250, 305, 324, 410, 452, 469, 495, 607, 691, 780, 816, 857, 887, 940, 967, 980, 995, 1076, 1100, 1125, 1150, 1166, 1183, 1191, 1219, 1243, 1279, 1286, 1323, 1388, 1400, 1410, 1456, 1457, 1472, 1475, 1486, 1534, 1771, 3038, 3046, 3050, 3082, 3099, 3113, 3115, 3127, 3140, 3165, 3211
Zero-point energy: 4.669 eV
Entropy at 298.15 K (vibrations below 60 cm^-1 counted as 60): 444.3 J/(mol K)
Rotational constants (GHz): 1.691, 0.675, 0.553

### CC(=O)CC[C@@H](Cl)CCl, C6H10Cl2O

Frequencies (harmonic, cm-1): 25, 33, 91, 101, 114, 185, 219, 263, 299, 354, 382, 461, 490, 611, 692, 762, 777, 812, 876, 944, 976, 1011, 1078, 1082, 1139, 1178, 1206, 1216, 1246, 1300, 1326, 1354, 1389, 1410, 1417, 1457, 1474, 1475, 1487, 1492, 1773, 3038, 3046, 3050, 3081, 3096, 3107, 3116, 3137, 3166, 3169
Zero-point energy: 4.152 eV
Entropy at 298.15 K (vibrations below 60 cm^-1 counted as 60): 437.8 J/(mol K)
Rotational constants (GHz): 1.449, 0.683, 0.517

### CC(=O)CC[C@@H](Cl)Cc1ccccc1, C12H15ClO

Frequencies (harmonic, cm-1): 26, 31, 38, 51, 70, 109, 117, 200, 210, 260, 271, 343, 384, 397, 410, 450, 467, 527, 591, 611, 629, 643, 710, 761, 770, 816, 832, 858, 904, 928, 960, 986, 988, 996, 1005, 1019, 1049, 1055, 1090, 1109, 1125, 1171, 1187, 1194, 1200, 1218, 1237, 1241, 1314, 1322, 1341, 1362, 1379, 1388, 1406, 1413, 1456, 1468, 1475, 1482, 1486, 1490, 1535, 1634, 1656, 1772, 3033, 3036, 3043, 3048, 3081, 3086, 3096, 3113, 3122, 3163, 3165, 3177, 3186, 3196, 3207
Zero-point energy: 6.594 eV
Entropy at 298.15 K (vibrations below 60 cm^-1 counted as 60): 507.3 J/(mol K)
Rotational constants (GHz): 1.227, 0.292, 0.267

### CC(=O)CC[C@@H](Cl)c1ccc(C#N)cc1, C12H12ClNO

Frequencies (harmonic, cm-1): 22, 30, 41, 59, 91, 106, 127, 145, 190, 210, 268, 290, 296, 400, 406, 430, 464, 482, 507, 550, 567, 608, 643, 688, 736, 756, 783, 812, 855, 855, 874, 938, 974, 983, 992, 994, 1040, 1078, 1114, 1130, 1188, 1199, 1213, 1221, 1232, 1239, 1286, 1324, 1328, 1359, 1387, 1400, 1410, 1446, 1455, 1469, 1474, 1486, 1547, 1613, 1660, 1770, 2281, 3038, 3046, 3050, 3080, 3099, 3116, 3134, 3165, 3185, 3193, 3210, 3211
Zero-point energy: 5.768 eV
Entropy at 298.15 K (vibrations below 60 cm^-1 counted as 60): 519.2 J/(mol K)
Rotational constants (GHz): 1.268, 0.232, 0.211

### CC(=O)N[C@@H](Cl)CC#N, C5H7ClN2O

Frequencies (harmonic, cm-1): 18, 39, 61, 98, 138, 189, 267, 342, 377, 381, 420, 457, 595, 617, 700, 754, 877, 958, 985, 1020, 1025, 1062, 1171, 1224, 1259, 1288, 1335, 1396, 1411, 1472, 1479, 1494, 1532, 1749, 2303, 3061, 3071, 3130, 3140, 3142, 3161, 3637
Zero-point energy: 3.275 eV
Entropy at 298.15 K (vibrations below 60 cm^-1 counted as 60): 424.7 J/(mol K)
Rotational constants (GHz): 1.754, 0.960, 0.780